**Conformers, calculated (isolated molecules, atoms numbered as in the SMILES, hydrogens last, machine-learned potential, ±0.4 kJ/mol)**

**CO[C@](O)(Cc1ccccc1)C[Si](C)(C)C**

conformer: shape | energy above the lowest (kJ/mol)
1: C1-O2-C3-O4 -57°; O2-C3-O4-H20 -65°; O2-C3-C5-C6 69°; C3-C5-C6-C7 -82°; O2-C3-C12-Si13 -160° | 0.0
2: C1-O2-C3-O4 -59°; O2-C3-O4-H20 -65°; O2-C3-C5-C6 69°; C3-C5-C6-C7 -83°; O2-C3-C12-Si13 61° | 1.5
3: C1-O2-C3-O4 -62°; O2-C3-O4-H20 -64°; O2-C3-C5-C6 64°; C3-C5-C6-C7 -83°; O2-C3-C12-Si13 172° | 2.1
4: C1-O2-C3-O4 56°; O2-C3-O4-H20 65°; O2-C3-C5-C6 -68°; C3-C5-C6-C7 -119°; O2-C3-C12-Si13 -44° | 3.5
5: C1-O2-C3-O4 60°; O2-C3-O4-H20 71°; O2-C3-C5-C6 -170°; C3-C5-C6-C7 -74°; O2-C3-C12-Si13 44° | 3.7

**FC/C=C/[C@H]1C[C@H]1c1ccc(C(F)(F)F)cc1**

1: F1-C2-C3-C4 -120°; C3-C4-C5-C6 147°; C6-C7-C8-C9 141°; C10-C11-C12-F13 -161° | 0.0
2: F1-C2-C3-C4 -118°; C3-C4-C5-C6 147°; C6-C7-C8-C9 -45°; C10-C11-C12-F13 -157° | 0.1
3: F1-C2-C3-C4 -123°; C3-C4-C5-C6 6°; C6-C7-C8-C9 -23°; C10-C11-C12-F13 137° | 4.8
4: F1-C2-C3-C4 -2°; C3-C4-C5-C6 12°; C6-C7-C8-C9 -33°; C10-C11-C12-F13 -153° | 6.5

**FC/C=C/[C@H]1C[C@@H]1c1ccc(C(F)(F)F)cc1**

1: F1-C2-C3-C4 -118°; C3-C4-C5-C6 150°; C6-C7-C8-C9 152°; C10-C11-C12-F13 -159° | 0.0
2: F1-C2-C3-C4 119°; C3-C4-C5-C6 18°; C6-C7-C8-C9 -32°; C10-C11-C12-F13 -77° | 3.2
3: F1-C2-C3-C4 -119°; C3-C4-C5-C6 147°; C6-C7-C8-C9 26°; C10-C11-C12-F13 4° | 3.2
4: F1-C2-C3-C4 119°; C3-C4-C5-C6 19°; C6-C7-C8-C9 -114°; C10-C11-C12-F13 -152° | 9.1
5: F1-C2-C3-C4 -118°; C3-C4-C5-C6 -34°; C6-C7-C8-C9 50°; C10-C11-C12-F13 -89° | 10.4

**FC/C=C\[C@H]1C[C@@H]1c1ccc(C(F)(F)F)cc1**

1: F1-C2-C3-C4 -119°; C3-C4-C5-C6 153°; C6-C7-C8-C9 -30°; C10-C11-C12-F13 -67° | 0.0
2: F1-C2-C3-C4 93°; C3-C4-C5-C6 153°; C6-C7-C8-C9 -142°; C10-C11-C12-F13 160° | 4.4
3: F1-C2-C3-C4 -124°; C3-C4-C5-C6 147°; C6-C7-C8-C9 45°; C10-C11-C12-F13 -95° | 4.5
4: F1-C2-C3-C4 138°; C3-C4-C5-C6 44°; C6-C7-C8-C9 -32°; C10-C11-C12-F13 40° | 8.2
5: F1-C2-C3-C4 131°; C3-C4-C5-C6 76°; C6-C7-C8-C9 55°; C10-C11-C12-F13 34° | 14.2

**CS(=O)(=O)[C@H]1CCC[C@H](N)O1**

1: C1-S2-C5-C6 175°; C8-C9-N10-H23 -62°; S2 on C5 axial; N10 on C9 equatorial | 0.0
2: C1-S2-C5-C6 -173°; C8-C9-N10-H23 -53°; S2 on C5 equatorial; N10 on C9 axial | 10.2
3: C1-S2-C5-C6 178°; C8-C9-N10-H23 177° | 10.2
4: C1-S2-C5-C6 -73°; C8-C9-N10-H23 -52°; S2 on C5 equatorial; N10 on C9 axial | 11.7
5: C1-S2-C5-C6 -72°; C8-C9-N10-H23 169°; S2 on C5 equatorial; N10 on C9 axial | 14.7

**CS(=O)(=O)[C@H]1CCC[C@@H](N)O1**

1: C1-S2-C5-C6 -173°; C8-C9-N10-H23 179°; S2 on C5 equatorial; N10 on C9 equatorial | 0.0
2: C1-S2-C5-C6 -72°; C8-C9-N10-H23 59°; S2 on C5 equatorial; N10 on C9 equatorial | 2.6
3: C1-S2-C5-C6 66°; C8-C9-N10-H23 59°; S2 on C5 equatorial; N10 on C9 equatorial | 16.2
4: C1-S2-C5-C6 177°; C8-C9-N10-H23 59° | 16.4
5: C1-S2-C5-C6 -170°; C8-C9-N10-H23 -162°; S2 on C5 equatorial; N10 on C9 equatorial | 16.5